Calculated conformers (gas phase, atoms numbered as in the SMILES, hydrogens last, ±0.004 eV)

**O=C(C[C@@H](O)C(F)F)CC(F)(F)F**

conformer  shape                                                                                                                    ΔE (eV)
1          O1-C2-C3-C4 50°; C2-C3-C4-O5 -54°; C3-C4-O5-H17 34°; C3-C4-C6-F7 67°; O1-C2-C9-C10 113°; hydrogen bond O5-H···O1 1.91 Å  0.000
2          O1-C2-C3-C4 -4°; C2-C3-C4-O5 63°; C3-C4-O5-H17 -67°; C3-C4-C6-F7 66°; O1-C2-C9-C10 0°; hydrogen bond O5-H···O1 2.15 Å    0.007
3          O1-C2-C3-C4 -77°; C2-C3-C4-O5 -51°; C3-C4-O5-H17 178°; C3-C4-C6-F7 -176°; O1-C2-C9-C10 -105°                             0.042
4          O1-C2-C3-C4 74°; C2-C3-C4-O5 62°; C3-C4-O5-H17 -176°; C3-C4-C6-F7 65°; O1-C2-C9-C10 106°                                 0.047
5          O1-C2-C3-C4 -4°; C2-C3-C4-O5 64°; C3-C4-O5-H17 -70°; C3-C4-C6-F7 51°; O1-C2-C9-C10 -2°; hydrogen bond O5-H···O1 2.16 Å   0.050

**CN(C)C1(N(C)C)CCC[C@@H](C=O)[C@@H](CSc2nnns2)C1**

conformer  shape                                                                                                   ΔE (eV)
1          C1-N2-C4-N5 -167°; N2-C4-N5-C6 -167°; C10-C11-C12-O13 137°; C11-C14-C15-S16 -162°; C14-C15-S16-C17 72°  0.000
2          C1-N2-C4-N5 -66°; N2-C4-N5-C6 -42°; C10-C11-C12-O13 104°; C11-C14-C15-S16 -76°; C14-C15-S16-C17 93°     0.159
3          C1-N2-C4-N5 59°; N2-C4-N5-C6 52°; C10-C11-C12-O13 118°; C11-C14-C15-S16 -72°; C14-C15-S16-C17 98°       0.173
4          C1-N2-C4-N5 74°; N2-C4-N5-C6 161°; C10-C11-C12-O13 171°; C11-C14-C15-S16 -169°; C14-C15-S16-C17 75°     0.174
5          C1-N2-C4-N5 -174°; N2-C4-N5-C6 52°; C10-C11-C12-O13 140°; C11-C14-C15-S16 -59°; C14-C15-S16-C17 -75°    0.185

**CS(=O)(=O)[C@@H]1C(=O)OC[C@@H]1CC(=O)O**

conformer  shape                                                                               ΔE (eV)
1          C1-S2-C5-C6 -61°; C9-C10-C11-C12 176°; C10-C11-C12-O13 -10°; C11-C12-O14-H24 -180°  0.000
2          C1-S2-C5-C6 -57°; C9-C10-C11-C12 67°; C10-C11-C12-O13 1°; C11-C12-O14-H24 -180°     0.038
3          C1-S2-C5-C6 -60°; C9-C10-C11-C12 176°; C10-C11-C12-O13 174°; C11-C12-O14-H24 180°   0.100
4          C1-S2-C5-C6 -67°; C9-C10-C11-C12 68°; C10-C11-C12-O13 4°; C11-C12-O14-H24 -179°     0.102

**COC[C@H]1CC[C@H](CC#N)CC1**

conformer  shape                                                                                           ΔE (eV)
1          C1-O2-C3-C4 -180°; O2-C3-C4-C5 61°; C6-C7-C8-C9 176°; C3 on C4 equatorial; C8 on C7 equatorial  0.000
2          C1-O2-C3-C4 -179°; O2-C3-C4-C5 62°; C6-C7-C8-C9 62°; C3 on C4 equatorial; C8 on C7 equatorial   0.007
3          C1-O2-C3-C4 179°; O2-C3-C4-C5 176°; C6-C7-C8-C9 -62°; C3 on C4 equatorial; C8 on C7 equatorial  0.007
4          C1-O2-C3-C4 180°; O2-C3-C4-C5 -62°; C6-C7-C8-C9 -62°; C3 on C4 equatorial; C8 on C7 equatorial  0.007
5          C1-O2-C3-C4 180°; O2-C3-C4-C5 -62°; C6-C7-C8-C9 61°; C3 on C4 equatorial; C8 on C7 equatorial   0.013

**C=C(OCc1csnn1)[C@@H](C#N)Cc1nc(N)c(S(N)(=O)=O)[nH]1**

conformer  shape                                                                                                                          ΔE (eV)
1          C1-C2-O3-C4 11°; C2-O3-C4-C5 172°; O3-C4-C5-C6 21°; C1-C2-C10-C11 135°; C2-C10-C13-C14 -59°; hydrogen bond N17-H···O21 2.22 Å  0.000
2          C1-C2-O3-C4 0°; C2-O3-C4-C5 82°; O3-C4-C5-C6 78°; C1-C2-C10-C11 153°; C2-C10-C13-C14 -54°; hydrogen bond N17-H···O21 2.19 Å    0.052
3          C1-C2-O3-C4 1°; C2-O3-C4-C5 70°; O3-C4-C5-C6 34°; C1-C2-C10-C11 121°; C2-C10-C13-C14 -62°; hydrogen bond N17-H···O22 2.21 Å    0.087
4          C1-C2-O3-C4 18°; C2-O3-C4-C5 169°; O3-C4-C5-C6 10°; C1-C2-C10-C11 144°; C2-C10-C13-C14 -61°                                    0.102
5          C1-C2-O3-C4 110°; C2-O3-C4-C5 173°; O3-C4-C5-C6 11°; C1-C2-C10-C11 -9°; C2-C10-C13-C14 70°; hydrogen bond N17-H···O21 2.22 Å   0.156

**CO[P@@H]CN(C)C**

conformer  shape                                                  ΔE (eV)
1          C1-O2-P3-C4 102°; O2-P3-C4-N5 -81°; P3-C4-N5-C6 -75°   0.000
2          C1-O2-P3-C4 152°; O2-P3-C4-N5 -95°; P3-C4-N5-C6 64°    0.051
3          C1-O2-P3-C4 158°; O2-P3-C4-N5 174°; P3-C4-N5-C6 -157°  0.067
4          C1-O2-P3-C4 119°; O2-P3-C4-N5 174°; P3-C4-N5-C6 81°    0.072

19
CO[P@@H]CN(C)C conformer 1, 0.000 eV
C 2.538 1.317 -0.024
O 1.661 1.404 1.097
P 0.099 1.773 0.749
C -0.691 0.114 0.899
N -0.490 -0.665 -0.316
C -1.358 -0.198 -1.383
C -0.730 -2.074 -0.062
H 3.549 1.259 0.369
H 2.445 2.199 -0.659
H 2.321 0.425 -0.611
H -0.257 2.180 2.055
H -0.213 -0.405 1.731
H -1.761 0.239 1.148
H -1.143 -0.751 -2.296
H -1.184 0.860 -1.570
H -2.422 -0.337 -1.133
H -1.762 -2.265 0.271
H -0.047 -2.431 0.706
H -0.554 -2.644 -0.974

19
CO[P@@H]CN(C)C conformer 2, 0.051 eV
C -0.937 2.048 -2.214
O -1.198 0.948 -1.351
P -0.366 -0.441 -1.666
C -0.334 -1.149 0.030
N 0.876 -0.834 0.771
C 1.000 0.593 1.006
C 0.882 -1.551 2.033
H -1.336 2.935 -1.729
H 0.134 2.174 -2.380
H -1.431 1.916 -3.177
H -1.452 -1.259 -2.074
H -1.248 -0.827 0.559
H -0.390 -2.233 -0.096
H 1.905 0.783 1.581
H 1.081 1.124 0.059
H 0.139 1.004 1.555
H 0.828 -2.623 1.847
H 0.038 -1.268 2.681
H 1.809 -1.340 2.566

19
CO[P@@H]CN(C)C conformer 3, 0.067 eV
C 0.548 0.732 3.581
O 0.745 0.865 2.179
P 0.408 -0.461 1.262
C 0.142 0.422 -0.333
N -0.046 -0.570 -1.381
C 0.280 -0.020 -2.685
C -1.410 -1.073 -1.380
H 0.508 1.735 3.997
H 1.375 0.189 4.040
H -0.385 0.210 3.798
H 1.723 -0.885 0.940
H -0.716 1.104 -0.234
H 1.021 1.028 -0.553
H 0.154 -0.790 -3.445
H 1.316 0.310 -2.697
H -0.363 0.834 -2.948
H -2.136 -0.283 -1.625
H -1.658 -1.477 -0.400
H -1.505 -1.870 -2.115

19
CO[P@@H]CN(C)C conformer 4, 0.072 eV
C -3.097 0.379 1.660
O -2.474 0.672 0.415
P -0.894 1.137 0.490
C -0.100 -0.208 -0.500
N 1.305 0.138 -0.661
C 2.067 -0.229 0.521
C 1.874 -0.491 -1.839
H -4.152 0.218 1.457
H -2.678 -0.523 2.109
H -2.985 1.207 2.361
H -0.927 2.056 -0.580
H -0.245 -1.179 -0.001
H -0.582 -0.263 -1.475
H 3.091 0.128 0.422
H 1.626 0.229 1.404
H 2.089 -1.320 0.669
H 1.322 -0.181 -2.724
H 1.847 -1.590 -1.776
H 2.911 -0.179 -1.952